**Calculated conformers (isolated molecules, atoms numbered as in the SMILES, hydrogens last, ±0.4 kJ/mol)**

**C=CCNC(=O)[C@@H](C#N)C[N+](=O)[O-]**

conformer: shape, relative energy (kJ/mol)
1: C1-C2-C3-N4 122°; C2-C3-N4-C5 94°; C3-N4-C5-O6 9°; N4-C5-C7-C8 12°; C5-C7-C10-N11 -66°, 0.00
2: C1-C2-C3-N4 6°; C2-C3-N4-C5 -134°; C3-N4-C5-O6 5°; N4-C5-C7-C8 9°; C5-C7-C10-N11 -66°, 2.35
3: C1-C2-C3-N4 -119°; C2-C3-N4-C5 -132°; C3-N4-C5-O6 1°; N4-C5-C7-C8 54°; C5-C7-C10-N11 70°, 6.85
4: C1-C2-C3-N4 119°; C2-C3-N4-C5 124°; C3-N4-C5-O6 3°; N4-C5-C7-C8 73°; C5-C7-C10-N11 67°, 7.01

**O=C(Nc1ccccc1)Nc1cc(S)c(O)c2ncncc12**

1: O1-C2-N3-C4 3°; C2-N3-C4-C5 -175°; O1-C2-N10-C11 175°; C2-N10-C11-C12 -105°; C12-C13-S14-H31 179°; hydrogen bond O16-H···N18 2.10 Å, 0.00
2: O1-C2-N3-C4 -1°; C2-N3-C4-C5 178°; O1-C2-N10-C11 -165°; C2-N10-C11-C12 -87°; C12-C13-S14-H31 -179°; hydrogen bond O16-H···N18 2.11 Å, 0.54
3: O1-C2-N3-C4 -175°; C2-N3-C4-C5 120°; O1-C2-N10-C11 -3°; C2-N10-C11-C12 6°; C12-C13-S14-H31 -180°; hydrogen bond O16-H···N18 2.11 Å, 0.90
4: O1-C2-N3-C4 3°; C2-N3-C4-C5 0°; O1-C2-N10-C11 -170°; C2-N10-C11-C12 54°; C12-C13-S14-H31 177°; hydrogen bond O16-H···N18 2.11 Å, 1.20
5: O1-C2-N3-C4 1°; C2-N3-C4-C5 -176°; O1-C2-N10-C11 -11°; C2-N10-C11-C12 -117°; C12-C13-S14-H31 179°; hydrogen bond O16-H···N18 2.10 Å, 4.10

**C/C=C/N(C)Cc1ccc(N)cc1**

1: C2-C3-N4-C5 -8°; C3-N4-C6-C7 -157°; N4-C6-C7-C8 48°; C9-C10-N11-H26 -27°, 0.00
2: C2-C3-N4-C5 -6°; C3-N4-C6-C7 86°; N4-C6-C7-C8 126°; C9-C10-N11-H26 -155°, 1.53
3: C2-C3-N4-C5 8°; C3-N4-C6-C7 57°; N4-C6-C7-C8 60°; C9-C10-N11-H26 157°, 2.44
4: C2-C3-N4-C5 -140°; C3-N4-C6-C7 170°; N4-C6-C7-C8 -62°; C9-C10-N11-H26 27°, 3.00
5: C2-C3-N4-C5 -144°; C3-N4-C6-C7 73°; N4-C6-C7-C8 -152°; C9-C10-N11-H26 156°, 5.14

**C=C[C@@H](OC/C=C/CC#N)P(C)C**

1: C1-C2-C3-O4 130°; C2-C3-O4-C5 -71°; C3-O4-C5-C6 179°; O4-C5-C6-C7 -2°; C6-C7-C8-C9 0°, 0.00
2: C1-C2-C3-O4 -16°; C2-C3-O4-C5 -73°; C3-O4-C5-C6 -85°; O4-C5-C6-C7 -7°; C6-C7-C8-C9 1°, 0.56
3: C1-C2-C3-O4 131°; C2-C3-O4-C5 -72°; C3-O4-C5-C6 -179°; O4-C5-C6-C7 -2°; C6-C7-C8-C9 -1°, 1.07
4: C1-C2-C3-O4 -15°; C2-C3-O4-C5 -80°; C3-O4-C5-C6 176°; O4-C5-C6-C7 122°; C6-C7-C8-C9 125°, 3.48
5: C1-C2-C3-O4 129°; C2-C3-O4-C5 -71°; C3-O4-C5-C6 174°; O4-C5-C6-C7 121°; C6-C7-C8-C9 1°, 4.75